Conformers, computed (isolated molecules, atoms numbered as in the SMILES, hydrogens last, machine-learned potential, ±0.4 kJ/mol)

CP(C)C(=O)CCC(=O)OC(F)(F)F

conformer: shape | relative energy (kJ/mol)
1: C1-P2-C4-O5 -21°; P2-C4-C6-C7 -160°; C4-C6-C7-C8 66°; C6-C7-C8-O9 5°; C7-C8-O10-C11 -179° | 0.00
2: C1-P2-C4-O5 125°; P2-C4-C6-C7 163°; C4-C6-C7-C8 -65°; C6-C7-C8-O9 -9°; C7-C8-O10-C11 179° | 0.06
3: C1-P2-C4-O5 -126°; P2-C4-C6-C7 -171°; C4-C6-C7-C8 66°; C6-C7-C8-O9 14°; C7-C8-O10-C11 -179° | 0.38
4: C1-P2-C4-O5 132°; P2-C4-C6-C7 -168°; C4-C6-C7-C8 67°; C6-C7-C8-O9 17°; C7-C8-O10-C11 -178° | 3.65

COC/C=C/[C@@H](O)CO

1: C1-O2-C3-C4 178°; O2-C3-C4-C5 125°; C4-C5-C6-O7 121°; C5-C6-O7-H18 -61°; C5-C6-C8-O9 -178°; hydrogen bond O9-H···O7 2.24 Å | 0.00
2: C1-O2-C3-C4 -71°; O2-C3-C4-C5 122°; C4-C5-C6-O7 123°; C5-C6-O7-H18 -64°; C5-C6-C8-O9 -179° | 0.43
3: C1-O2-C3-C4 -72°; O2-C3-C4-C5 123°; C4-C5-C6-O7 114°; C5-C6-O7-H18 -46°; C5-C6-C8-O9 -60° | 1.56
4: C1-O2-C3-C4 -179°; O2-C3-C4-C5 3°; C4-C5-C6-O7 115°; C5-C6-O7-H18 -41°; C5-C6-C8-O9 -62° | 1.59
5: C1-O2-C3-C4 83°; O2-C3-C4-C5 8°; C4-C5-C6-O7 122°; C5-C6-O7-H18 -63°; C5-C6-C8-O9 -179° | 2.55

CCO[C@@H]1C[C@@H](NC)S1

1: C1-C2-O3-C4 -180°; C2-O3-C4-C5 174°; C5-C6-N7-C8 174° | 0.00
2: C1-C2-O3-C4 71°; C2-O3-C4-C5 170°; C5-C6-N7-C8 174° | 5.37
3: C1-C2-O3-C4 -180°; C2-O3-C4-C5 176°; C5-C6-N7-C8 57° | 9.61
4: C1-C2-O3-C4 -71°; C2-O3-C4-C5 -167°; C5-C6-N7-C8 173° | 9.96
5: C1-C2-O3-C4 72°; C2-O3-C4-C5 170°; C5-C6-N7-C8 58° | 15.18

CCO[C@@H]1C[C@H](NC)S1

1: C1-C2-O3-C4 -178°; C2-O3-C4-C5 175°; C5-C6-N7-C8 -170° | 0.00
2: C1-C2-O3-C4 179°; C2-O3-C4-C5 175°; C5-C6-N7-C8 -173° | 1.31
3: C1-C2-O3-C4 -178°; C2-O3-C4-C5 174°; C5-C6-N7-C8 -61° | 7.01
4: C1-C2-O3-C4 177°; C2-O3-C4-C5 175°; C5-C6-N7-C8 -63° | 8.79
5: C1-C2-O3-C4 177°; C2-O3-C4-C5 -85°; C5-C6-N7-C8 -170° | 13.25

Cc1nc(C(C)(C)C[Si](C)(C)C)c(C)[nH]1

1: N3-C4-C5-C6 57°; C4-C5-C8-Si9 -52°; C5-C8-Si9-C10 -171° | 0.00
2: N3-C4-C5-C6 -137°; C4-C5-C8-Si9 -46°; C5-C8-Si9-C10 -51° | 0.57
3: N3-C4-C5-C6 71°; C4-C5-C8-Si9 -65°; C5-C8-Si9-C10 37° | 1.91
4: N3-C4-C5-C6 171°; C4-C5-C8-Si9 65°; C5-C8-Si9-C10 -40° | 1.92
5: N3-C4-C5-C6 111°; C4-C5-C8-Si9 62°; C5-C8-Si9-C10 -42° | 2.80

FC(F)(F)[C@@H]1CO[C@@H]2CCCO[C@@H]12

1: F1-C2-C5-C6 178°; O7 on C8 equatorial; C5 on C13 equatorial | 0.00
2: F1-C2-C5-C6 177° | 23.28